## Computed electron affinities of radicals (isolated molecules, 298.15 K, ±0.02 eV)

radical	anion	electron affinity (eV)
[CH2]C(=O)CN(C)C(=O)CC(F)(F)F	[CH2-]C(=O)CN(C)C(=O)CC(F)(F)F	2.637
CC(=O)[CH]N(C)C(=O)CC(F)(F)F	CC(=O)[CH-]N(C)C(=O)CC(F)(F)F	2.523
CC(=O)CN(C)C(=O)[CH]C(F)(F)F	CC(=O)CN(C)C(=O)[CH-]C(F)(F)F	2.847
[CH2]C(=O)CN(C)C(=O)CC(N)=O	[CH2-]C(=O)CN(C)C(=O)CC(N)=O	2.784
CC(=O)[CH]N(C)C(=O)CC(N)=O	CC(=O)[CH-]N(C)C(=O)CC(N)=O	2.512
CC(=O)CN(C)C(=O)[CH]C(N)=O	CC(=O)CN(C)C(=O)[CH-]C(N)=O	2.774
CC(=O)CN(C)C(=O)CC([NH])=O	CC(=O)CN(C)C(=O)CC([NH-])=O	3.295
[CH2]C(=O)CN(C)C(=O)CC=O	[CH2-]C(=O)CN(C)C(=O)CC=O	2.637
CC(=O)[CH]N(C)C(=O)CC=O	CC(=O)[CH-]N(C)C(=O)CC=O	2.464
CC(=O)CN(C)C(=O)[CH]C=O	CC(=O)CN(C)C(=O)[CH-]C=O	2.942
[CH2]C(=O)CN(C)C(=O)CF	[CH2-]C(=O)CN(C)C(=O)CF	2.472
CC(=O)[CH]N(C)C(=O)CF	CC(=O)[CH-]N(C)C(=O)CF	2.189
CC(=O)CN(C)C(=O)[CH]F	CC(=O)CN(C)C(=O)[CH-]F	1.831
[CH2]C(=O)CN(C)C(=O)CN	[CH2-]C(=O)CN(C)C(=O)CN	2.424
CC(=O)[CH]N(C)C(=O)CN	CC(=O)[CH-]N(C)C(=O)CN	2.121
CC(=O)CN(C)C(=O)[CH]N	CC(=O)CN(C)C(=O)[CH-]N	1.195
CC(=O)CN(C)C(=O)C[NH]	CC(=O)CN(C)C(=O)C[NH-]	1.520
[CH2]C(=O)CN(C)C(=O)CN(C)C	[CH2-]C(=O)CN(C)C(=O)CN(C)C	2.260
CC(=O)[CH]N(C)C(=O)CN(C)C	CC(=O)[CH-]N(C)C(=O)CN(C)C	1.982
CC(=O)CN(C)C(=O)[CH]N(C)C	CC(=O)CN(C)C(=O)[CH-]N(C)C	1.390